Bonds broken and formed, calculated (isolated molecules, 298.15 K, bond dissociation enthalpies in kJ/mol, machine-learned potential, ±2 kJ/mol):

CS(=O)(=O)CO[SiH2]CF + Cl → FCCl + CS(=O)(=O)CO[SiH3]; broken C-Si in CS(=O)(=O)CO[SiH2]CF 361.2, Cl-H in Cl 431.1; formed C-Cl in FCCl 355.1, Si-H in CS(=O)(=O)CO[SiH3] 389.2; ΔH 792.3 - 744.3 = 48.0 kJ/mol

CC(=O)Oc1csc(Br)n1 + F → CC(=O)Oc1csc(F)n1 + Br; broken C-Br in CC(=O)Oc1csc(Br)n1 329.8, F-H in F 570.3; formed C-F in CC(=O)Oc1csc(F)n1 516.6, Br-H in Br 364.7; ΔH 900.1 - 881.3 = 18.8 kJ/mol